Calculated conformers (isolated molecules, atoms numbered as in the SMILES, hydrogens last, ±0.4 kJ/mol)

**C#C/C=C\[C@H](CC=C)OC=C**

conformer: shape, energy above the lowest (kJ/mol)
1: C3-C4-C5-C6 -105°; C4-C5-C6-C7 177°; C5-C6-C7-C8 -120°; C4-C5-O9-C10 -76°; C5-O9-C10-C11 0°, 0.0
2: C3-C4-C5-C6 -103°; C4-C5-C6-C7 -59°; C5-C6-C7-C8 120°; C4-C5-O9-C10 -75°; C5-O9-C10-C11 0°, 0.9
3: C3-C4-C5-C6 -99°; C4-C5-C6-C7 -56°; C5-C6-C7-C8 -114°; C4-C5-O9-C10 -75°; C5-O9-C10-C11 0°, 4.5
4: C3-C4-C5-C6 -119°; C4-C5-C6-C7 179°; C5-C6-C7-C8 -119°; C4-C5-O9-C10 -71°; C5-O9-C10-C11 170°, 5.9
5: C3-C4-C5-C6 -103°; C4-C5-C6-C7 71°; C5-C6-C7-C8 -120°; C4-C5-O9-C10 -158°; C5-O9-C10-C11 0°, 6.3

**C#C/C=C/[C@H](CCO)OC=C**

1: C3-C4-C5-C6 -105°; C4-C5-C6-C7 -178°; C5-C6-C7-O8 78°; C6-C7-O8-H20 -49°; C4-C5-O9-C10 -74°, 0.0
2: C3-C4-C5-C6 -107°; C4-C5-C6-C7 176°; C5-C6-C7-O8 -64°; C6-C7-O8-H20 172°; C4-C5-O9-C10 -77°, 1.0
3: C3-C4-C5-C6 -117°; C4-C5-C6-C7 -177°; C5-C6-C7-O8 77°; C6-C7-O8-H20 -50°; C4-C5-O9-C10 -68°, 2.3
4: C3-C4-C5-C6 -99°; C4-C5-C6-C7 -62°; C5-C6-C7-O8 -73°; C6-C7-O8-H20 46°; C4-C5-O9-C10 -74°, 2.9
5: C3-C4-C5-C6 122°; C4-C5-C6-C7 74°; C5-C6-C7-O8 61°; C6-C7-O8-H20 179°; C4-C5-O9-C10 -157°, 4.8